## Reaction energies, calculated (isolated molecules, 298.15 K, machine-learned potential, ±3 kJ/mol)

reaction: type; heat of reaction (kJ/mol); ΔG (kJ/mol)
O=C(O)c1ncccc1Cc1ccccc1 + methane, C → toluene, Cc1ccccc1 + Cc1cccnc1C(=O)O: exchange of groups with methane; 10; -3
O=C(O)c1ncccc1Cc1ccccc1 + chlorine, ClCl → O=C(O)c1ncccc1C(Cl)c1ccccc1 + hydrogen chloride, Cl: chlorination of a saturated carbon; -115; -110
O=C(O)c1ncccc1Cc1ccccc1 + nitric acid, O[N+](=O)[O-] → O=C(O)c1nccc([N+](=O)[O-])c1Cc1ccccc1 + water, O: nitration of the aromatic ring with nitric acid; -95; -88
O=C(O)c1ncccc1Cc1ccccc1 + methanol, CO → COC(=O)c1ncccc1Cc1ccccc1 + water, O: esterification with methanol; -4; 0
O=Cc1cccnc1C(=O)O + nitric acid, O[N+](=O)[O-] → O=Cc1cc([N+](=O)[O-])cnc1C(=O)O + water, O: nitration of the aromatic ring with nitric acid; -103; -97
O=Cc1cccnc1C(=O)O + water, O → O=C(O)c1ncccc1C(O)O: hydration of the carbonyl group; -34; 18
O=Cc1cccnc1C(=O)O + methane, C → Cc1ncccc1C=O + formic acid, O=CO: exchange of groups with methane; 27; 18
O=Cc1cccnc1C(=O)O + hydroxylamine, NO → O=C(O)c1ncccc1C=NO + water, O: oxime formation; -61; -54
O=Cc1cccnc1Cc1ccccc1 + hydroxylamine, NO → ON=Cc1cccnc1Cc1ccccc1 + water, O: oxime formation; -56; -51
O=Cc1cccnc1Cc1ccccc1 + nitric acid, O[N+](=O)[O-] → O=Cc1ccc([N+](=O)[O-])nc1Cc1ccccc1 + water, O: nitration of the aromatic ring with nitric acid; -116; -110
O=Cc1cccnc1Cc1ccccc1 + methylamine, CN → CN=Cc1cccnc1Cc1ccccc1 + water, O: imine formation with methylamine; -26; -20
O=Cc1cccnc1Cc1ccccc1 + hydrogen, [H][H] → OCc1cccnc1Cc1ccccc1: hydrogenation of the C=O bond; -71; -34
O=Cc1cccnc1Cl + hydroxylamine, NO → ON=Cc1cccnc1Cl + water, O: oxime formation; -58; -53
O=Cc1cccnc1Cl + hydrogen, [H][H] → OCc1cccnc1Cl: hydrogenation of the C=O bond; -72; -36
O=Cc1cccnc1Cl + chlorine, ClCl → O=Cc1cc(Cl)cnc1Cl + hydrogen chloride, Cl: chlorination of the aromatic ring; -114; -112
O=Cc1cccnc1Cl + methane, C → formaldehyde, C=O + Cc1cccnc1Cl: exchange of groups with methane; 37; 32